## Calculated deprotonation enthalpies (gas phase, 298.15 K, machine-learned potential, ±1.8 kJ/mol)

### NCC=NCS

ion formed: atom | deprotonation enthalpy (kJ/mol)
NCC=NC[S-]: S | 1461
[NH-]CC=NCS: N | 1610

### CN(C)C1CCNC1

CN(C)C1CC[N-]C1: N | 1629

### NCCS(=O)(=O)O

NCCS(=O)(=O)[O-]: O | 1337
NC[CH-]S(=O)(=O)O: C | 1528

### CNCS

CNC[S-]: S | 1473

### SC1COOO1

[S-]C1COOO1: S | 1405

### Cc1ccc(C)[nH]1

Cc1ccc(C)[n-]1: N | 1504

### c1cc2c(s1)CCCN2

c1cc2c(s1)CCC[N-]2: N | 1544

### C1CC2SCNC2CN1

C1CC2SCNC2C[N-]1: N | 1593